# Geometry and vibrations (calculated, isolated molecules, Å, at the energy minimum)

## N#C[C@]12C[C@H](CN)C[C@](F)(C(=O)OC3CNC3)[C@H]1C2, C13H18FN3O2

37
N#C[C@]12C[C@H](CN)C[C@](F)(C(=O)OC3CNC3)[C@H]1C2
H -1.699 0.405 3.203
O -1.700 -0.540 0.764
H -3.422 0.876 3.125
H 1.813 1.557 -1.788
N 0.788 -3.681 -2.406
C -2.761 -0.737 1.698
H -2.583 -1.363 4.572
C 3.197 1.272 -0.196
C 2.089 -0.560 -1.472
H -3.194 -2.864 2.308
C -0.523 -0.453 -1.790
C 0.796 -2.531 -2.274
C -1.758 0.626 0.098
C 1.938 0.863 -0.949
C 0.089 -0.290 -3.146
H 4.069 1.044 -0.822
C -2.717 0.058 3.005
H 2.353 -1.209 -0.632
H 0.502 0.678 -3.387
H 2.904 -0.624 -2.195
F -0.786 1.891 -1.604
H 0.766 0.172 0.709
H -1.536 -2.267 2.609
H 3.283 0.660 0.704
H 0.657 1.918 0.434
N 3.122 2.670 0.216
H 3.899 2.907 0.816
N -3.078 -1.199 3.707
O -2.606 1.457 0.253
C -2.592 -1.992 2.552
C -0.573 0.745 -0.856
H -0.366 -0.821 -3.967
H -3.717 -0.665 1.187
C 0.708 0.948 -0.059
H -1.357 -1.135 -1.720
H 3.179 3.278 -0.590
C 0.819 -1.097 -2.104

Vibrational wavenumbers, cm⁻¹: 20, 37, 43, 65, 78, 100, 112, 122, 150, 157, 185, 206, 233, 268, 274, 305, 333, 360, 365, 376, 389, 407, 459, 495, 513, 525, 571, 589, 654, 728, 742, 770, 787, 810, 835, 865, 894, 903, 918, 928, 943, 975, 982, 998, 1008, 1009, 1022, 1048, 1054, 1065, 1080, 1105, 1117, 1124, 1134, 1142, 1157, 1165, 1177, 1195, 1223, 1250, 1255, 1262, 1284, 1297, 1305, 1313, 1322, 1340, 1347, 1347, 1374, 1393, 1409, 1415, 1430, 1436, 1483, 1497, 1504, 1505, 1518, 1531, 1662, 1820, 2287, 2981, 3019, 3021, 3029, 3032, 3046, 3058, 3078, 3113, 3118, 3125, 3136, 3160, 3192, 3255, 3508, 3547, 3596
Zero-point energy: 192.8 kcal/mol
Entropy at 298.15 K (vibrations below 60 cm^-1 counted as 60): 579.0 J/(mol K)
Rotational constants (GHz): 0.465, 0.254, 0.215

## N#C[C@]12C[C@H](CN)C[C@@](F)(C(=O)OC3CNC3)[C@H]1C2, C13H18FN3O2

37
N#C[C@]12C[C@H](CN)C[C@@](F)(C(=O)OC3CNC3)[C@H]1C2
H -3.135 1.758 -1.109
H 0.140 3.470 -1.639
C 2.542 -2.708 2.915
C -2.137 -0.384 0.736
N 3.715 -1.924 3.375
H -0.028 2.350 -3.741
N -0.785 2.928 -3.405
C 3.335 -0.812 2.469
C -2.518 -0.253 -0.720
H -1.369 -2.129 -0.372
H -2.748 -1.017 1.359
H -1.595 3.696 -1.665
H 2.033 -3.270 3.694
C -2.340 1.079 -1.423
C -0.798 3.009 -1.953
C -0.974 1.703 -1.164
C 0.098 -0.551 -0.643
H 2.742 -3.352 2.055
O 1.004 0.727 1.189
C 0.854 -0.350 0.668
H -1.746 0.504 1.212
C -3.662 -1.020 -1.153
H -1.647 2.549 -3.771
C 0.121 0.700 -1.505
O 1.263 -1.506 1.186
C -1.296 -1.053 -0.311
H -2.458 0.910 -2.496
N -4.583 -1.626 -1.507
H 3.466 0.185 2.880
H -0.885 1.975 -0.110
H 3.782 -0.872 1.472
H 4.610 -2.347 3.175
F 0.738 -1.564 -1.349
H 1.252 -0.928 3.169
H 1.105 1.165 -1.434
H -0.018 0.351 -2.531
C 1.919 -1.395 2.450

Vibrational wavenumbers, cm⁻¹: 18, 44, 50, 70, 83, 98, 106, 120, 133, 170, 192, 224, 247, 258, 283, 311, 320, 354, 374, 379, 385, 445, 458, 479, 538, 559, 572, 589, 620, 679, 741, 767, 789, 823, 847, 863, 869, 888, 903, 908, 930, 946, 974, 983, 1001, 1009, 1040, 1046, 1055, 1068, 1085, 1094, 1112, 1122, 1128, 1146, 1153, 1165, 1202, 1218, 1224, 1242, 1263, 1272, 1283, 1294, 1305, 1314, 1327, 1335, 1360, 1374, 1377, 1387, 1411, 1413, 1418, 1430, 1484, 1493, 1498, 1505, 1505, 1531, 1664, 1785, 2286, 3027, 3030, 3038, 3038, 3043, 3055, 3079, 3087, 3102, 3112, 3123, 3134, 3150, 3191, 3247, 3518, 3545, 3608
Zero-point energy: 192.9 kcal/mol
Entropy at 298.15 K (vibrations below 60 cm^-1 counted as 60): 577.4 J/(mol K)
Rotational constants (GHz): 0.625, 0.221, 0.184

## N#C[C@]12C[C@@H](CN)C[C@](F)(C(=O)OC3CNC3)[C@H]1C2, C13H18FN3O2

37
N#C[C@]12C[C@@H](CN)C[C@](F)(C(=O)OC3CNC3)[C@H]1C2
H 0.129 -2.043 1.067
H 3.777 -1.943 0.350
F -1.536 -0.067 1.667
N -4.290 0.230 -3.166
O -1.821 0.616 -0.986
H 2.375 -3.006 0.379
N 3.052 -2.253 2.270
C -0.977 -0.332 -0.574
N 2.476 3.660 -0.447
H 3.397 0.580 0.201
H -3.940 1.795 -1.700
C 1.639 1.591 0.888
C -3.517 1.369 -2.613
O -0.707 -1.320 -1.206
H 0.641 2.910 2.388
H -5.277 0.245 -2.949
C -2.416 0.372 -2.261
C 2.103 2.741 0.150
H -0.443 2.119 0.319
H 0.709 -0.961 2.339
H 3.029 0.294 1.895
H -3.905 -0.922 -1.362
C -0.420 -0.009 0.821
H -3.286 2.158 -3.324
H -1.638 0.273 -3.013
C 0.127 1.389 0.873
C 2.585 0.392 0.904
C -3.488 -0.718 -2.353
C 0.568 -1.065 1.262
C 0.803 1.880 2.112
C 2.813 -2.111 0.833
C 1.903 -0.923 0.536
H 1.703 -0.932 -0.538
H 2.269 -2.710 2.717
H 3.857 -2.840 2.436
H -3.225 -1.647 -2.850
H 0.929 1.189 2.933

Vibrational wavenumbers, cm⁻¹: 20, 42, 50, 64, 75, 95, 106, 128, 148, 178, 198, 219, 235, 257, 270, 286, 321, 342, 377, 393, 409, 425, 449, 481, 518, 569, 585, 591, 638, 700, 742, 788, 792, 834, 851, 869, 884, 901, 911, 926, 940, 969, 976, 982, 998, 1009, 1013, 1037, 1048, 1070, 1075, 1085, 1107, 1122, 1124, 1131, 1155, 1164, 1204, 1222, 1225, 1240, 1262, 1278, 1284, 1301, 1302, 1320, 1329, 1336, 1346, 1360, 1374, 1400, 1410, 1412, 1426, 1438, 1493, 1499, 1506, 1510, 1514, 1531, 1666, 1791, 2285, 3001, 3028, 3036, 3049, 3056, 3058, 3076, 3107, 3110, 3113, 3125, 3135, 3152, 3201, 3250, 3515, 3546, 3598
Zero-point energy: 193.1 kcal/mol
Entropy at 298.15 K (vibrations below 60 cm^-1 counted as 60): 577.9 J/(mol K)
Rotational constants (GHz): 0.571, 0.237, 0.199

## CC(=O)c1cc(N(C)C)cc(C)c1CC(F)F, C13H17F2NO

34
CC(=O)c1cc(N(C)C)cc(C)c1CC(F)F
H -2.249 2.772 -0.766
O 2.968 1.762 0.112
C -0.186 -3.478 1.228
C 0.164 1.271 -0.563
C -2.222 1.801 -1.254
H 1.582 2.558 -1.555
C 3.496 -0.541 0.120
N -1.167 -2.438 1.002
H -0.105 2.969 -1.851
H -2.659 -0.566 -0.206
H -2.689 -3.833 1.150
H -3.247 -2.182 0.947
H 3.236 -1.310 -0.604
H -2.013 1.967 -2.312
H -2.596 -3.064 -0.446
C 0.632 -0.897 0.454
H 3.479 -0.994 1.112
F -0.557 3.895 0.518
H -3.209 1.350 -1.179
H 0.568 -3.148 1.940
C 0.675 3.678 -0.033
F 1.054 4.856 -0.600
H -0.686 -4.341 1.659
C 1.069 0.341 -0.020
H 1.368 3.444 0.769
C 0.597 2.613 -1.099
C -2.490 -2.898 0.633
C -1.609 -0.329 -0.133
H 0.320 -3.791 0.306
H 1.361 -1.584 0.851
C -0.722 -1.246 0.448
C -1.188 0.900 -0.630
H 4.495 -0.163 -0.069
C 2.534 0.626 0.070

Vibrational wavenumbers, cm⁻¹: 42, 48, 52, 58, 110, 117, 140, 150, 173, 176, 178, 204, 218, 248, 272, 291, 329, 338, 375, 394, 412, 462, 479, 499, 533, 556, 577, 586, 597, 633, 652, 735, 808, 857, 864, 873, 890, 914, 982, 1015, 1041, 1049, 1061, 1067, 1086, 1096, 1133, 1142, 1145, 1163, 1198, 1242, 1250, 1276, 1288, 1302, 1332, 1345, 1385, 1399, 1400, 1420, 1429, 1447, 1468, 1475, 1480, 1486, 1489, 1496, 1498, 1500, 1509, 1518, 1532, 1541, 1610, 1656, 1735, 2980, 2987, 3043, 3048, 3085, 3087, 3093, 3113, 3123, 3136, 3139, 3141, 3144, 3158, 3164, 3210, 3239
Zero-point energy: 176.4 kcal/mol
Entropy at 298.15 K (vibrations below 60 cm^-1 counted as 60): 563.4 J/(mol K)
Rotational constants (GHz): 0.697, 0.306, 0.227

## O=C1N[C@H](Oc2ccccc2)[C@H]1C(F)(F)F, C10H8F3NO2

24
O=C1N[C@H](Oc2ccccc2)[C@H]1C(F)(F)F
H -0.571 3.929 -2.405
C -0.889 -1.383 1.956
C -0.202 -0.851 0.687
H 2.367 0.876 -3.007
F -0.594 -3.637 1.367
H 1.423 -0.420 -1.160
H -1.531 2.620 -0.529
C 1.514 1.269 -2.472
N 1.042 -0.817 1.440
H -1.619 -0.691 2.366
H -0.187 -1.526 -0.169
F -2.539 -2.771 1.042
O 0.973 -1.549 3.682
F -1.875 -3.205 3.047
C 0.966 2.489 -2.833
H 1.389 3.056 -3.650
C 0.979 0.530 -1.416
C -0.120 1.031 -0.727
C -1.478 -2.760 1.859
C 0.512 -1.295 2.610
H 1.974 -0.523 1.200
C -0.678 2.257 -1.083
O -0.722 0.393 0.328
C -0.134 2.979 -2.132

Vibrational wavenumbers, cm⁻¹: 27, 48, 55, 82, 105, 110, 176, 234, 236, 305, 360, 374, 412, 419, 510, 513, 541, 559, 571, 605, 621, 674, 704, 741, 764, 770, 825, 834, 904, 910, 976, 982, 987, 1002, 1016, 1046, 1082, 1096, 1108, 1156, 1173, 1178, 1199, 1209, 1228, 1266, 1288, 1307, 1329, 1361, 1380, 1393, 1431, 1494, 1534, 1640, 1654, 1886, 3085, 3146, 3188, 3194, 3204, 3210, 3217, 3628
Zero-point energy: 107.6 kcal/mol
Entropy at 298.15 K (vibrations below 60 cm^-1 counted as 60): 490.3 J/(mol K)
Rotational constants (GHz): 1.206, 0.262, 0.245

## O=C1N[C@H](Oc2ccccc2)[C@@H]1C(F)(F)F, C10H8F3NO2

24
O=C1N[C@H](Oc2ccccc2)[C@@H]1C(F)(F)F
F -0.228 -1.889 2.953
F -0.272 -3.937 2.283
C 0.978 3.518 -1.053
H -1.876 -0.358 0.138
H -1.238 0.986 -1.452
C 0.333 1.039 0.033
H -0.656 3.168 -2.395
H -2.046 -2.581 1.140
O -0.616 -3.972 -1.096
C -0.408 1.536 -1.033
C -0.077 2.782 -1.568
O 0.099 -0.170 0.637
C -0.068 -2.677 1.886
H 1.229 4.479 -1.476
H 2.538 3.568 0.425
C -1.047 -2.327 0.796
H -0.543 -1.277 -2.062
N -0.684 -1.614 -1.124
H 1.954 1.354 1.384
C -0.731 -2.886 -0.613
C -0.950 -0.933 0.133
F 1.200 -2.582 1.493
C 1.713 3.004 0.014
C 1.396 1.770 0.558

Vibrational wavenumbers, cm⁻¹: 29, 48, 68, 75, 91, 124, 166, 227, 251, 306, 357, 394, 419, 432, 496, 512, 537, 564, 569, 590, 626, 678, 704, 740, 764, 806, 827, 837, 887, 904, 964, 980, 985, 1002, 1015, 1028, 1048, 1103, 1138, 1163, 1173, 1186, 1197, 1209, 1221, 1268, 1301, 1313, 1330, 1360, 1391, 1408, 1412, 1493, 1534, 1640, 1654, 1884, 3074, 3132, 3187, 3195, 3203, 3211, 3217, 3626
Zero-point energy: 107.6 kcal/mol
Entropy at 298.15 K (vibrations below 60 cm^-1 counted as 60): 489.3 J/(mol K)
Rotational constants (GHz): 1.114, 0.311, 0.264